# Computed acidities (isolated molecules, 298.15 K, machine-learned potential, ±2 kJ/mol)

## C=Cc1cc(OC(C)=O)cc(S)n1

ion formed	atom	deprotonation enthalpy (kJ/mol)
C=Cc1cc(OC(C)=O)cc([S-])n1	S	1397.5
C=Cc1cc(OC([CH2-])=O)cc(S)n1	C	1473.9

## C=Cc1cc(S(C)(=O)=O)cc(Br)n1

ion formed	atom	deprotonation enthalpy (kJ/mol)
C=Cc1cc(S([CH2-])(=O)=O)cc(Br)n1	C	1468.9

## C=Cc1cc(S(C)(=O)=O)cc(C=O)n1

ion formed	atom	deprotonation enthalpy (kJ/mol)
C=Cc1cc(S([CH2-])(=O)=O)cc(C=O)n1	C	1470.6

## C=Cc1cc(S)nc(S(C)(=O)=O)c1

ion formed	atom	deprotonation enthalpy (kJ/mol)
C=Cc1cc([S-])nc(S(C)(=O)=O)c1	S	1363.1
C=Cc1cc(S)nc(S([CH2-])(=O)=O)c1	C	1507.4